Bond dissociation enthalpies (calculated, isolated molecules, 298.15 K, some bonds left out, from a machine-learned potential, ±2 kJ/mol):

O=C(C=CCF)CBr:

bond: radicals formed; bond dissociation enthalpy (kJ/mol)
C-H: O=C([C]=CCF)CBr + [H]; 462
C-H: O=C(C=[C]CF)CBr + [H]; 462
C-C: [CH]=CC(=O)CBr + [CH2]F; 431
C-C: O=[C]CBr + [CH]=CCF; 403
C-F: [CH2]C=CC(=O)CBr + [F]; 393
C-H: O=C([CH]Br)C=CCF + [H]; 390
C-C: O=[C]C=CCF + [CH2]Br; 340
C-H: O=C(C=C[CH]F)CBr + [H]; 338
C-Br: [CH2]C(=O)C=CCF + [Br]; 259

CC(=O)Nc1cc(C(=O)CC2(C=O)CCCC2)c2ccncc2c1:

C-H: CC(=O)Nc1[c]c2cnccc2c(C(=O)CC2(C=O)CCCC2)c1 + [H]; 476
C-H: CC(=O)Nc1cc(C(=O)CC2(C=O)CCCC2)c2[c]cncc2c1 + [H]; 470
C-N: CC([NH])=O + O=CC1(CC(=O)c2c[c]cc3cnccc23)CCCC1; 463
C-H: CC(=O)Nc1[c]c(C(=O)CC2(C=O)CCCC2)c2ccncc2c1 + [H]; 461
C-H: CC(=O)Nc1cc(C(=O)CC2(C=O)CCCC2)c2c[c]ncc2c1 + [H]; 457
C-H: CC(=O)Nc1cc(C(=O)CC2(C=O)CCCC2)c2ccn[c]c2c1 + [H]; 443
C-H: [CH2]C(=O)Nc1cc(C(=O)CC2(C=O)CCCC2)c2ccncc2c1 + [H]; 411
C-H: CC(=O)Nc1cc(C(=O)CC2(C=O)[CH]CCC2)c2ccncc2c1 + [H]; 407
C-C: CC(=O)Nc1c[c]c2ccncc2c1 + O=[C]CC1(C=O)CCCC1; 405
C-H: CC(=O)Nc1cc(C(=O)CC2(C=O)C[CH]CC2)c2ccncc2c1 + [H]; 404
N-H: CC(=O)[N]c1cc(C(=O)CC2(C=O)CCCC2)c2ccncc2c1 + [H]; 400
C-H: CC(=O)Nc1cc(C(=O)[CH]C2(C=O)CCCC2)c2ccncc2c1 + [H]; 383
C-H: CC(=O)Nc1cc(C(=O)CC2([C]=O)CCCC2)c2ccncc2c1 + [H]; 372
C-C: [CH3] + O=[C]Nc1cc(C(=O)CC2(C=O)CCCC2)c2ccncc2c1; 372
C-C: CC(=O)Nc1cc([C]=O)c2ccncc2c1 + [CH2]C1(C=O)CCCC1; 347
C-N: C[C]=O + [NH]c1cc(C(=O)CC2(C=O)CCCC2)c2ccncc2c1; 346
C-C: CC(=O)Nc1cc(C(=O)C[C]2CCCC2)c2ccncc2c1 + [CH]=O; 341
C-C: [CH2]C(=O)c1cc(NC(C)=O)cc2cnccc12 + O=C[C]1CCCC1; 294

Cc1nc2ccc(CN)cc2[nH]1:

C-H: Cc1nc2[c]cc(CN)cc2[nH]1 + [H]; 478
C-H: Cc1nc2ccc(CN)[c]c2[nH]1 + [H]; 474
C-H: Cc1nc2c[c]c(CN)cc2[nH]1 + [H]; 472
C-C: [CH3] + NCc1ccc2n[c][nH]c2c1; 458
N-H: Cc1nc2ccc(C[NH])cc2[nH]1 + [H]; 417
N-H: CC1=Nc2ccc(CN)cc2[N]1 + [H]; 409
C-C: Cc1nc2cc[c]cc2[nH]1 + [CH2]N; 400
C-H: [CH2]c1nc2ccc(CN)cc2[nH]1 + [H]; 379
C-H: Cc1nc2ccc([CH]N)cc2[nH]1 + [H]; 337
C-N: [CH2]c1ccc2nc(C)[nH]c2c1 + [NH2]; 305

COc1ccc(CC(O)=CCC(=O)O)cc1:

C-H: COc1c[c]c(CC(O)=CCC(=O)O)cc1 + [H]; 466
C-H: COc1[c]cc(CC(O)=CCC(=O)O)cc1 + [H]; 465
C-H: COc1ccc(CC(O)=[C]CC(=O)O)cc1 + [H]; 462
C-O: COc1ccc(C[C]=CCC(=O)O)cc1 + [OH]; 461
C-O: COc1ccc(CC(O)=CC[C]=O)cc1 + [OH]; 456
C-O: C[O] + O=C(O)CC=C(O)Cc1cc[c]cc1; 418
C-C: [CH]=C(O)Cc1ccc(OC)cc1 + [CH2]C(=O)O; 416
C-H: [CH2]Oc1ccc(CC(O)=CCC(=O)O)cc1 + [H]; 400
C-C: COc1cc[c]cc1 + [CH2]C(O)=CCC(=O)O; 376
C-C: [CH2]c1ccc(OC)cc1 + O=C(O)CC=[C]O; 370
C-H: COc1ccc([CH]C(O)=CCC(=O)O)cc1 + [H]; 349
O-H: COc1ccc(CC([O])=CCC(=O)O)cc1 + [H]; 344
C-C: [CH2]C=C(O)Cc1ccc(OC)cc1 + O=[C]O; 324
C-H: COc1ccc(CC(O)=C[CH]C(=O)O)cc1 + [H]; 306
C-O: [CH3] + [O]c1ccc(CC(O)=CCC(=O)O)cc1; 268